Conformers of CS[C@@H]1CCC[C@H](C(C)(C)C)N1, calculated (gas phase, atoms numbered as in the SMILES, hydrogens last, from a machine-learned potential, ±0.4 kJ/mol)

conformer: shape | relative energy (kJ/mol)
1: C1-S2-C3-C4 -80°; C6-C7-C8-C9 180°; S2 on C3 equatorial; C8 on C7 equatorial | 0.0
2: C1-S2-C3-C4 -171°; C6-C7-C8-C9 63°; S2 on C3 equatorial; C8 on C7 equatorial | 0.8
3: C1-S2-C3-C4 -175°; C6-C7-C8-C9 -71° | 16.7
4: C1-S2-C3-C4 -172°; C6-C7-C8-C9 65° | 19.6
5: C1-S2-C3-C4 -76°; C6-C7-C8-C9 -178° | 24.3